**Bond lengths and angles of O=C(O)[C@@H]1O[C@H](/C=N/O)C[C@@H]1OC(F)(F)F (computed, gas phase, atoms numbered as in the SMILES, hydrogens last)**

bond     length (Å)
O1=C2    1.200
C2-O3    1.325
C2-C4    1.527
C4-O5    1.423
O5-C6    1.420
C6-C7    1.502
C7=N8    1.269
N8-O9    1.391
C6-C10   1.530
C10-C11  1.521
C11-O12  1.439
O12-C13  1.342
C13-F14  1.317
C13-F15  1.332
C13-F16  1.343
C11-C4   1.530
O3-H17   0.979
C4-H18   1.090
C6-H19   1.091
C7-H20   1.087
O9-H21   0.961
C10-H22  1.089
C10-H23  1.086
C11-H24  1.086

angle        value (degrees)
O1-C2-O3     123.5
O1-C2-C4     119.9
O3-C2-C4     116.6
C2-C4-O5     112.5
C2-C4-C11    112.2
O5-C4-C11    106.9
C4-O5-C6     110.8
O5-C6-C7     111.1
O5-C6-C10    104.9
C7-C6-C10    113.4
C6-C7-N8     119.5
C7-N8-O9     111.7
C6-C10-C11   102.3
C10-C11-O12  110.2